## Enthalpies of isomers, calculated (gas phase, 298.15 K)

### C4H7ClN2O2 (±0.4 kcal/mol)

isomer: enthalpy above the lowest of these (kcal/mol)
CN(/C=C/Cl)C[N+](=O)[O-]: 108.9
C/N=C(/CCCl)[N+](=O)[O-]: 101.6
NCC(=O)O/N=C/CCl: 63.8
NCCC(=O)O/N=C\Cl: 63.4
NC(=O)CNC(=O)CCl: 2.0
NC(=O)CC(=O)NCCl: 0.0

### C10H8N2 (±0.2 kcal/mol)

C#C/N=C\C=C/c1ccncc1: 3.9
C#C/N=C/C=C\c1ccncc1: 3.1
C#C/N=C\C=C\c1ccncc1: 0.7
C#C/N=C/C=C/c1ccncc1: 0.0

### C17H33NO2Si (±0.3 kcal/mol)

CN(C)[C@@H]1CCCC[C@@H]2C[C@H]3OCO[C@H]([Si](C)(C)C)[C@@H]3[C@@H]21: 11.2
CN(C)[C@@H]1CCCC[C@@H]2C[C@@H]3OCO[C@H]([Si](C)(C)C)[C@H]3[C@@H]21: 5.3
CN(C)[C@@H]1CCCC[C@@H]2C[C@H]3OCO[C@H]([Si](C)(C)C)[C@@H]3[C@H]21: 4.2
CN(C)[C@@H]1CCCC[C@@H]2C[C@H]3OCO[C@@H]([Si](C)(C)C)[C@H]3[C@@H]21: 0.0

### C11H21NOS (±0.2 kcal/mol)

CC[C@@H]1CCN[C@@]2(SC)CCCO[C@H]12: 5.1
CC[C@@H]1CCN[C@@]2(SC)CCCO[C@@H]12: 4.1
CC[C@@H]1CCN[C@]2(SC)CCCO[C@H]12: 0.3
CC[C@@H]1CCN[C@]2(SC)CCCO[C@@H]12: 0.0

### C8H19N3S (±0.2 kcal/mol)

CC(C)(CNN)[C@@H]1CSC[C@H]1N: 0.2
CC(C)(CNN)[C@@H]1CSC[C@@H]1N: 0.0

### C4H6F3NO3 (±0.5 kcal/mol)

OCC/C(=N/O)OC(F)(F)F: 59.6
CC(=O)ONCOC(F)(F)F: 43.9
N[C@@](O)(C=O)COC(F)(F)F: 24.1
N[C@@](O)(CC=O)OC(F)(F)F: 15.0
N[C@@H](O)C(=O)OCC(F)(F)F: 14.6
NCOC(=O)[C@@H](O)C(F)(F)F: 13.9
NCOC(=O)OCC(F)(F)F: 10.6
NC[C@@H](OC(F)(F)F)C(=O)O: 9.3
N[C@@](O)(CC(F)(F)F)C(=O)O: 0.0